# Bond strengths, computed (isolated molecules, 298.15 K, ±0.02 eV)

## COc1nc[nH]n1

bond: radicals formed | bond dissociation enthalpy (eV)
C-O: [CH3] + [O]c1nc[nH]n1 | 2.969
C-O: C[O] + [c]1nc[nH]n1 | 4.799
C-H: [CH2]Oc1nc[nH]n1 + [H] | 4.297
C-H: COc1n[c][nH]n1 + [H] | 5.126
N-H: COC1=N[N]C=N1 + [H] | 4.256

## COc1ncc(C(C)C)c(C#N)n1

C-O: [CH3] + CC(C)c1cnc([O])nc1C#N | 3.495
C-O: C[O] + CC(C)c1cn[c]nc1C#N | 4.709
C-C: COc1nc[c]c(C#N)n1 + C[CH]C | 4.614
C-C: C[CH]c1cnc(OC)nc1C#N + [CH3] | 3.321
C-C: COc1n[c]c(C(C)C)cn1 + [C]#N | 5.361
C-H: [CH2]Oc1ncc(C(C)C)c(C#N)n1 + [H] | 4.306
C-H: COc1n[c]c(C(C)C)c(C#N)n1 + [H] | 4.595
C-H: COc1ncc([C](C)C)c(C#N)n1 + [H] | 4.182
C-H: [CH2]C(C)c1cnc(OC)nc1C#N + [H] | 4.408